Computed effects of one substituent (isolated molecules, 298.15 K, ±0.5 kcal/mol)

Bond dissociation enthalpy:

substituent,molecule,product,bond dissociation enthalpy (kcal/mol)
ethyl,CCCNC(=O)NCS(C)(=O)=O,CCCNC([NH])=O + [CH2]S(C)(=O)=O,94.8
H,CNC(=O)NCS(C)(=O)=O,CNC([NH])=O + [CH2]S(C)(=O)=O,95.0
methoxycarbonyl,COC(=O)CNC(=O)NCS(C)(=O)=O,COC(=O)CNC([NH])=O + [CH2]S(C)(=O)=O,95.2
cyclopropyl,CS(=O)(=O)CNC(=O)NCC1CC1,[CH2]S(C)(=O)=O + [NH]C(=O)NCC1CC1,95.2
phenyl,CS(=O)(=O)CNC(=O)NCc1ccccc1,[CH2]S(C)(=O)=O + [NH]C(=O)NCc1ccccc1,95.4
methylthio,CSCNC(=O)NCS(C)(=O)=O,CSCNC([NH])=O + [CH2]S(C)(=O)=O,95.5
carboxy,CS(=O)(=O)CNC(=O)NCC(=O)O,[CH2]S(C)(=O)=O + [NH]C(=O)NCC(=O)O,95.7
acetyl,CC(=O)CNC(=O)NCS(C)(=O)=O,CC(=O)CNC([NH])=O + [CH2]S(C)(=O)=O,96.0
methylsulfonyl,CS(=O)(=O)CNC(=O)NCS(C)(=O)=O,[CH2]S(C)(=O)=O + CS(=O)(=O)CNC([NH])=O,96.1
acetamido,CC(=O)NCNC(=O)NCS(C)(=O)=O,CC(=O)NCNC([NH])=O + [CH2]S(C)(=O)=O,97.3
aminomethyl,CS(=O)(=O)CNC(=O)NCCN,[CH2]S(C)(=O)=O + [NH]C(=O)NCCN,97.4
hydroxymethyl,CS(=O)(=O)CNC(=O)NCCO,[CH2]S(C)(=O)=O + [NH]C(=O)NCCO,98.1

substituent,molecule,product,bond dissociation enthalpy (kcal/mol)
methylthio,CSC(O)NC(=O)c1ccccc1,CSC(O)NC(=O)c1[c]cccc1 + [H],111.0
bromo,O=C(NC(O)Br)c1ccccc1,O=C(NC(O)Br)c1[c]cccc1 + [H],111.0
acetoxy,CC(=O)OC(O)NC(=O)c1ccccc1,CC(=O)OC(O)NC(=O)c1[c]cccc1 + [H],111.0
dimethylamino,CN(C)C(O)NC(=O)c1ccccc1,CN(C)C(O)NC(=O)c1[c]cccc1 + [H],111.1
carbamoyl,NC(=O)C(O)NC(=O)c1ccccc1,NC(=O)C(O)NC(=O)c1[c]cccc1 + [H],111.1
methylsulfonyl,CS(=O)(=O)C(O)NC(=O)c1ccccc1,CS(=O)(=O)C(O)NC(=O)c1[c]cccc1 + [H],111.2
acetamido,CC(=O)NC(O)NC(=O)c1ccccc1,CC(=O)NC(O)NC(=O)c1[c]cccc1 + [H],111.3
vinyl,C=CC(O)NC(=O)c1ccccc1,C=CC(O)NC(=O)c1[c]cccc1 + [H],111.3
ethyl,CCC(O)NC(=O)c1ccccc1,CCC(O)NC(=O)c1[c]cccc1 + [H],111.4
cyano,N#CC(O)NC(=O)c1ccccc1,N#CC(O)NC(=O)c1[c]cccc1 + [H],111.5
methoxycarbonyl,COC(=O)C(O)NC(=O)c1ccccc1,COC(=O)C(O)NC(=O)c1[c]cccc1 + [H],111.6
hydroxymethyl,O=C(NC(O)CO)c1ccccc1,O=C(NC(O)CO)c1[c]cccc1 + [H],112.3

Loss of hydrogen from the alcohol:

substituent,molecule,product,reaction enthalpy (kcal/mol)
tert-butyl,CC(C)(C)CC(O)CP(=O)(O)O,CC(C)(C)CC(=O)CP(=O)(O)O + [H][H],13.5
methyl,CCC(O)CP(=O)(O)O,CCC(=O)CP(=O)(O)O + [H][H],14.4
H,CC(O)CP(=O)(O)O,CC(=O)CP(=O)(O)O + [H][H],14.6
methylthio,CSCC(O)CP(=O)(O)O,CSCC(=O)CP(=O)(O)O + [H][H],16.5
methoxy,COCC(O)CP(=O)(O)O,COCC(=O)CP(=O)(O)O + [H][H],18.8
ethynyl,C#CCC(O)CP(=O)(O)O,C#CCC(=O)CP(=O)(O)O + [H][H],18.8
dimethylamino,CN(C)CC(O)CP(=O)(O)O,CN(C)CC(=O)CP(=O)(O)O + [H][H],19.1
nitro,O=[N+]([O-])CC(O)CP(=O)(O)O,O=C(C[N+](=O)[O-])CP(=O)(O)O + [H][H],23.5